Calculated positions (Å), a relaxed molecule. Atoms in no particular order

{"atoms": ["C", "H", "H", "H", "O", "O", "N", "O", "N", "H", "N", "H", "C", "O"],
 "positions": [[0.769, 0.083, 0.83], [1.419, 0.926, 1.026], [1.229, -0.844, 1.153], [0.149, -2.041, -0.51], [-0.573, 1.11, -2.173], [-0.173, 0.333, 2.936], [0.015, 1.198, -1.116], [-1.533, 0.363, 1.238], [-0.431, 0.281, 1.749], [-0.029, -1.299, -2.107], [0.418, -0.006, -0.535], [-1.33, -1.133, -0.908], [-0.253, -1.191, -1.053], [0.323, 2.221, -0.532]]}

Bonds of each atom but hydrogen, with their lengths:
C1: H2 1.082, H3 1.084, N9 1.524, N11 1.412
O5: N7 1.213
O6: N9 1.216
N7: O5 1.213, N11 1.396, O14 1.218
O8: N9 1.217
N9: C1 1.524, O6 1.216, O8 1.217
N11: C1 1.412, N7 1.396, C13 1.457
C13: H4 1.086, H10 1.083, N11 1.457, H12 1.088
O14: N7 1.218

Double bonds: N7=O14, O8=N9

SMILES: CN(C[N+](=O)[O-])[N+](=O)[O-]

Atoms in the order of the SMILES: C13, N11, C1, N9, O8, O6, N7, O14, O5